Calculated reaction thermochemistry (gas phase, 298.15 K, ±0.03 eV):

reaction	type	reaction enthalpy (eV)	Gibbs energy of reaction (eV)
COC=CC(O)C(C)(C)C + Cl ⇌ COCC(Cl)C(O)C(C)(C)C	addition of hydrogen chloride to the C=C bond	-0.425	0.052
COC=CC(O)C(C)(C)C + O ⇌ COCC(O)C(O)C(C)(C)C	addition of water to the C=C bond	-0.331	0.173
COC=CC(O)C(C)(C)C + ClCl ⇌ CC(C)(C)C(O)C=COCCl + Cl	chlorination of a saturated carbon	-1.290	-1.250
COC=CC(O)C(C)(C)C + ClCl ⇌ COC=CC(O)C(C)(C)CCl + Cl	chlorination of a saturated carbon	-1.221	-1.196
COC=CC(O)C(C)(C)C + [H][H] ⇌ COCCC(O)C(C)(C)C	hydrogenation of the C=C bond	-1.142	-0.751
COC=CC(O)C(C)(C)C + Cl ⇌ COC(Cl)CC(O)C(C)(C)C	addition of hydrogen chloride to the C=C bond	-0.706	-0.222
COC=CC(O)C(C)(C)C ⇌ COC=CC(=O)C(C)(C)C + [H][H]	loss of hydrogen from the alcohol	0.502	0.118
COC=CC(O)C(C)(C)C + C ⇌ CC(C)C + COC=CC(C)O	exchange of groups with methane	0.261	0.183
CC(=O)OCCCCO[N+](=O)[O-] + C ⇌ CCCO[N+](=O)[O-] + CCOC(C)=O	exchange of groups with methane	0.109	-0.061
CC(=O)OCCCCO[N+](=O)[O-] + ClCl ⇌ CC(=O)OCCC(Cl)CO[N+](=O)[O-] + Cl	chlorination of a saturated carbon	-1.276	-1.245
CC(=O)OCCCCO[N+](=O)[O-] + O ⇌ CC(=O)OCCCCO + O[N+](=O)[O-]	hydrolysis of the nitrate	0.277	0.148
CC(=O)OCCCCO[N+](=O)[O-] + O ⇌ CC(=O)O + O=[N+]([O-])OCCCCO	hydrolysis of the C(=O)-O bond	0.188	0.080
CC(=O)OCCCCO[N+](=O)[O-] + ClCl ⇌ CC(=O)OC(Cl)CCCO[N+](=O)[O-] + Cl	chlorination of a saturated carbon	-1.310	-1.301
CC(=O)OCCCCO[N+](=O)[O-] + C ⇌ CCCOC(C)=O + CCO[N+](=O)[O-]	exchange of groups with methane	0.108	-0.058
C#CC1CC(Br)CC1C(F)(F)F + ClCl ⇌ C#CC1(Cl)CC(Br)CC1C(F)(F)F + Cl	chlorination of a saturated carbon	-1.056	-1.009
C#CC1CC(Br)CC1C(F)(F)F + N ⇌ C#CC1CC(N)CC1C(F)(F)F + Br	exchange of bromine for amino	0.169	0.196
C#CC1CC(Br)CC1C(F)(F)F + ClCl ⇌ C#CC1CC(Br)C(Cl)C1C(F)(F)F + Cl	chlorination of a saturated carbon	-1.183	-1.151
C#CC1CC(Br)CC1C(F)(F)F + C ⇌ C#CC1CC(Br)CC1C + FC(F)F	exchange of groups with methane	0.329	0.247
C#CC1CC(Br)CC1C(F)(F)F + [H][H] ⇌ C=CC1CC(Br)CC1C(F)(F)F	hydrogenation of the C#C bond to C=C	-1.813	-1.422
C#CC1CC(Br)CC1C(F)(F)F ⇌ C#CC1CC=CC1C(F)(F)F + Br	loss of hydrogen bromide	0.684	0.204
C#CC1CC(Br)CC1C(F)(F)F + C ⇌ C#C + CC1CC(Br)CC1C(F)(F)F	exchange of groups with methane	0.235	0.249
C#CC1CC(Br)CC1C(F)(F)F ⇌ C#CC1C=CCC1C(F)(F)F + Br	loss of hydrogen bromide	0.688	0.210
OB(O)C(O)S + ClCl ⇌ OB(O)C(O)(S)Cl + Cl	chlorination of a saturated carbon	-1.271	-1.235
OB(O)C(O)S ⇌ O=C(S)B(O)O + [H][H]	loss of hydrogen from the alcohol	0.502	0.140